Calculated geometry of NN[C@]1(S[C@@H]2CC[C@H](F)C2)S[C@](F)(Cl)C[C@H]1N, C9H16ClF2N3S2 (isolated molecules, Å, at the energy minimum)

Rotational constants (GHz): 0.588, 0.210, 0.199

33
C9H16ClF2N3S2
N -1.73 -1.42 -2.73
N -0.36 -1.64 -2.43
C 0.20 -0.84 -1.35
S -0.68 -1.26 0.20
C -0.54 0.17 1.30
C -0.52 -0.28 2.76
C -1.00 0.96 3.51
C -2.15 1.45 2.64
F -3.26 0.65 2.91
C -1.70 1.19 1.21
S 0.07 0.93 -1.76
C 1.77 1.04 -2.36
F 2.53 1.76 -1.46
Cl 1.86 1.94 -3.89
C 2.31 -0.37 -2.47
C 1.73 -1.17 -1.31
N 2.43 -0.89 -0.08
H -1.78 -0.60 -3.31
H -2.25 -1.23 -1.88
H -0.25 -2.62 -2.21
H 0.40 0.67 1.06
H -1.24 -1.10 2.91
H 0.46 -0.63 3.07
H -1.32 0.77 4.53
H -0.22 1.72 3.52
H -2.45 2.48 2.84
H -1.36 2.11 0.73
H -2.54 0.81 0.63
H 1.96 -0.79 -3.41
H 3.40 -0.35 -2.45
H 1.82 -2.24 -1.52
H 2.48 0.11 0.10
H 1.96 -1.33 0.70